Distorted molecules, calculated positions (Å) and forces (meV/Å, ±9). Atoms in the order of the SMILES, hydrogens last

C=Cc1cnn[nH]1

Energy above the relaxed shape: 876 meV

{"atoms": ["C", "C", "C", "C", "N", "N", "N", "H", "H", "H", "H", "H"],
 "positions": [[-1.013, 0.967, -1.557], [-1.087, 0.278, -0.414], [0.044, -0.212, 0.348], [0.109, -0.915, 1.529], [1.501, -1.083, 1.734], [2.165, -0.622, 0.922], [1.348, -0.058, 0.018], [-1.908, 1.295, -2.063], [-0.069, 1.223, -2.017], [-2.055, 0.047, 0.009], [-0.694, -1.261, 2.155], [1.75, 0.404, -0.777]],
 "forces": [[-20.0, -29.0, 47.0], [-20.0, 64.0, -102.0], [-11.0, -314.0, 537.0], [1127.0, 572.0, -1039.0], [-6815.0, -5670.0, 9920.0], [5555.0, 4137.0, -7266.0], [-104.0, 1345.0, -2247.0], [4.0, -4.0, 9.0], [18.0, -1.0, -2.0], [-9.0, -2.0, 3.0], [377.0, -114.0, 170.0], [-103.0, 18.0, -32.0]]}

C=C[C@@H](S)N/C=C\S

Energy above the relaxed shape: 322 meV

{"atoms": ["C", "C", "C", "S", "N", "C", "C", "S", "H", "H", "H", "H", "H", "H", "H", "H", "H"],
 "positions": [[-0.231, -2.197, 2.097], [-0.622, -1.061, 1.541], [0.256, 0.036, 1.029], [2.069, -0.413, 0.887], [-0.307, 0.436, -0.204], [0.181, 1.615, -0.848], [0.124, 1.839, -2.138], [-0.555, 0.723, -3.277], [0.87, -2.486, 2.134], [-0.946, -2.924, 2.493], [-1.676, -0.782, 1.545], [0.233, 0.861, 1.68], [1.943, -1.426, 0.028], [-0.551, -0.269, -0.868], [0.624, 2.333, -0.167], [0.525, 2.785, -2.52], [-1.829, 0.935, -3.179]],
 "forces": [[1443.0, -1224.0, 122.0], [-249.0, 279.0, 838.0], [487.0, -1801.0, -1334.0], [-115.0, 351.0, 465.0], [104.0, 2624.0, -1323.0], [-252.0, -1926.0, 2546.0], [32.0, 1597.0, -1342.0], [1302.0, -1056.0, -844.0], [-1634.0, 494.0, 2.0], [258.0, 379.0, -186.0], [146.0, -153.0, -118.0], [199.0, 1056.0, 1009.0], [-238.0, -44.0, -78.0], [-17.0, -541.0, -149.0], [12.0, -31.0, -89.0], [-266.0, -474.0, 123.0], [-1211.0, 468.0, 356.0]]}

OB(O)OCCl

Energy above the relaxed shape: 266 meV

{"atoms": ["O", "B", "O", "O", "C", "Cl", "H", "H", "H", "H"],
 "positions": [[0.439, 0.723, 1.303], [-0.555, 0.164, 0.675], [-1.824, 0.191, 1.207], [-0.378, -0.481, -0.499], [0.872, -0.497, -1.127], [1.085, 1.091, -2.171], [0.224, 1.106, 2.176], [-2.523, -0.2, 0.637], [0.902, -1.273, -1.834], [1.738, -0.464, -0.458]],
 "forces": [[1986.0, 1398.0, 2125.0], [-2676.0, -565.0, -101.0], [-656.0, -364.0, -617.0], [1181.0, -642.0, -1421.0], [-372.0, 2275.0, 381.0], [-167.0, -1270.0, 800.0], [96.0, -379.0, -982.0], [1069.0, 437.0, 627.0], [11.0, -846.0, -751.0], [-474.0, -46.0, -60.0]]}